**Calculated electron affinities of radicals (gas phase, 298.15 K, ±1.9 kJ/mol)**

| radical | anion | electron affinity (kJ/mol) |
| --- | --- | --- |
| C=C[C](C#N)OC=N | C=C[C-](C#N)OC=N | 199 |